**Computed reaction energies (isolated molecules, 298.15 K, machine-learned potential, ±0.6 kcal/mol)**

reaction	reaction enthalpy (kcal/mol)	ΔG (kcal/mol)
NCC(Cl)C1CNSC1 + C → CCN + ClCC1CNSC1	7.0	4.3
NCC(Cl)C1CNSC1 → NCC=C1CNSC1 + Cl	16.2	4.8
NCC(Cl)C1CNSC1 → NC=CC1CNSC1 + Cl	11.0	0.5
NCC(Cl)C1CNSC1 + O → NCC(O)C1CNSC1 + Cl	3.0	3.6
NCC(Cl)C1CNSC1 + ClCl → NCC(Cl)(Cl)C1CNSC1 + Cl	-28.2	-27.1
NCC(Cl)C1CNSC1 + ClCl → NCC(Cl)C1(Cl)CNSC1 + Cl	-30.4	-29.4
NCC(Cl)C1CNSC1 + C → CC1CNSC1 + NCCCl	5.4	2.9